**Enthalpies of isomers, calculated (gas phase, 298.15 K)**

C18H30N2O2S (±0.04 eV)

| isomer | relative enthalpy (eV) |
| --- | --- |
| O=C(N[C@@H]1CCSC1)[C@H]1O[C@@H]2CCCC[C@@]23CCNCCC[C@H]13 | 0.000 |
| CC[C@@H](CO)c1cc(NC[C@H]2C[C@@H](CO)CS2)cc(N(C)C)c1 | 0.799 |

C12H12F3NO2 (±0.012 eV)

| isomer | relative enthalpy (eV) |
| --- | --- |
| CO/C(CC=O)=N/Cc1ccc(C(F)(F)F)cc1 | 0.000 |
| CO/C(CC=O)=N\Cc1ccc(C(F)(F)F)cc1 | 0.190 |

C8H13N (±0.008 eV)

| isomer | relative enthalpy (eV) |
| --- | --- |
| C=CCN/C=C\C1CC1 | 0.000 |
| C=CCN/C=C/C1CC1 | 0.020 |

C12H19N5O4S (±0.014 eV)

| isomer | relative enthalpy (eV) |
| --- | --- |
| CNc1ccnc(S(=O)(=O)[C@@H]2C[C@H](C(=O)OC)CNCN2)n1 | 0.000 |
| CNc1ccnc(S(=O)(=O)[C@@H]2C[C@@H](C(=O)OC)CNCN2)n1 | 0.034 |